# Bond dissociation enthalpies of COc1ccc(C(=S)Cc2ccc(Cl)cc2)cc1, calculated (isolated molecules, 298.15 K, machine-learned potential, ±3 kJ/mol)

bond  radicals formed                           bond dissociation enthalpy (kJ/mol)
C-O   [CH3] + [O]c1ccc(C(=S)Cc2ccc(Cl)cc2)cc1   269.3
C-C   COc1ccc([C]=S)cc1 + [CH2]c1ccc(Cl)cc1     292.6
C-H   COc1ccc(C(=S)[CH]c2ccc(Cl)cc2)cc1 + [H]   331.3
C-C   [CH2]C(=S)c1ccc(OC)cc1 + Clc1cc[c]cc1     365.0
C-Cl  COc1ccc(C(=S)Cc2cc[c]cc2)cc1 + [Cl]       406.5
C-H   [CH2]Oc1ccc(C(=S)Cc2ccc(Cl)cc2)cc1 + [H]  410.5
C-C   COc1cc[c]cc1 + S=[C]Cc1ccc(Cl)cc1         430.3
C-O   C[O] + S=C(Cc1ccc(Cl)cc1)c1cc[c]cc1       433.3
C-H   COc1c[c]c(C(=S)Cc2ccc(Cl)cc2)cc1 + [H]    462.9
C-H   COc1ccc(C(=S)Cc2[c]cc(Cl)cc2)cc1 + [H]    471.1
C-H   COc1[c]cc(C(=S)Cc2ccc(Cl)cc2)cc1 + [H]    471.8
C-H   COc1ccc(C(=S)Cc2c[c]c(Cl)cc2)cc1 + [H]    478.2